## Reaction enthalpies from bond strengths (calculated, isolated molecules, 298.15 K, bond dissociation enthalpies in kcal/mol, from a machine-learned potential, ±0.5 kcal/mol)

CCc1cnc(F)nc1 + ClCl (chlorine) -> Fc1ncc(Cl)cn1 + CCCl (chloroethane); broken C-C in CCc1cnc(F)nc1 105.9, Cl-Cl in ClCl (chlorine) 57.8; formed C-Cl in Fc1ncc(Cl)cn1 97.2, C-Cl in CCCl (chloroethane) 84.7; ΔH 163.7 - 181.9 = -18.2 kcal/mol